Enthalpies of isomers, calculated (gas phase, 298.15 K):

C10H19NO2 (±2 kJ/mol):

| isomer | ΔH relative to the lowest isomer listed (kJ/mol) |
| --- | --- |
| CC(C)(C)C1CCN(C(=O)O)CC1 | 0 |
| CCO[C@@H]1CCC[C@@H](NC(C)=O)C1 | 61 |
| CC(=O)O[C@@H]1CCC[C@@H](N(C)C)C1 | 90 |
| CC(C)(C)COC(=O)NCC1CC1 | 114 |
| CN(/C=C/C(C)(C)C)CCC(=O)O | 118 |
| C[C@@H](CC1CCC1)OC(=O)CCN | 146 |
| CC(C)(C)COC(=O)[C@@H](N)C1CC1 | 147 |
| CN(C)COC(=O)/C=C/C(C)(C)C | 148 |
| CC(C)(C)[C@@H](N)C(=O)OCC1CC1 | 153 |
| CO/C(CC1CCC1)=N/CCCO | 246 |
| CO/C(C[C@@H]1CO1)=N/CC(C)(C)C | 262 |
| C[C@@]12CCC[C@H]1CCOC[C@H]2NO | 302 |

C7H8O2 (±0.8 kJ/mol):

| isomer | ΔH relative to the lowest isomer listed (kJ/mol) |
| --- | --- |
| CC#C[C@@H]1O[C@@H]1C(C)=O | 0 |
| CC#C[C@@H]1O[C@H]1C(C)=O | 0 |

C15H14NP (±3 kJ/mol):

| isomer | ΔH relative to the lowest isomer listed (kJ/mol) |
| --- | --- |
| CP(C)c1cccc(-c2ccc(C#N)cc2)c1 | 0 |
| CP(C)c1ccc(-c2ccc(C#N)cc2)cc1 | 0 |
| Cc1ccc([P@@H]Cc2ccc(C#N)cc2)cc1 | 20 |
| N#Cc1ccc(C[P@@H]Cc2ccccc2)cc1 | 27 |

C6H9F3OS (±0.9 kJ/mol):

| isomer | ΔH relative to the lowest isomer listed (kJ/mol) |
| --- | --- |
| CS[C@@H]1C[C@@H](C(F)(F)F)CO1 | 0 |
| CS[C@@H]1C[C@H](C(F)(F)F)CO1 | 3 |

C14H22F3NO2 (±1.3 kJ/mol):

| isomer | ΔH relative to the lowest isomer listed (kJ/mol) |
| --- | --- |
| O=C[C@@H]1CCCN[C@@H]2C[C@@H](C(F)(F)F)[C@H](CCO)C[C@H]12 | 0 |
| O=C[C@@H]1CCCN[C@@H]2C[C@@H](C(F)(F)F)[C@@H](CCO)C[C@@H]12 | 2 |
| O=C[C@@H]1CCCN[C@@H]2C[C@H](C(F)(F)F)[C@H](CCO)C[C@@H]12 | 7 |
| O=C[C@@H]1CCCN[C@@H]2C[C@H](C(F)(F)F)[C@@H](CCO)C[C@H]12 | 10 |

C10H13N3O3 (±1.1 kJ/mol):

| isomer | ΔH relative to the lowest isomer listed (kJ/mol) |
| --- | --- |
| CO/C(C[N+](=O)[O-])=N/Cc1ccc(N)cc1 | 0 |
| CO/C(C[N+](=O)[O-])=N\Cc1ccc(N)cc1 | 17 |

C11H16 (±0.9 kJ/mol):

| isomer | ΔH relative to the lowest isomer listed (kJ/mol) |
| --- | --- |
| CC#C[C@@H]1C[C@@H]2CCC[C@H]1C2 | 0 |
| CC#C[C@@H]1C[C@H]2CCC[C@@H]1C2 | 0 |

C18H21NS (±4 kJ/mol):

| isomer | ΔH relative to the lowest isomer listed (kJ/mol) |
| --- | --- |
| S[C@@H]1CCCc2nc(CCCc3ccccc3)ccc21 | 0 |
| c1cc(SC2C[C@@H]3CCCC[C@H]3C2)c2cccnc2c1 | 4 |
| C(=C/[C@@H]1CCCSC1)/c1cccc(Cc2cc[nH]c2)c1 | 89 |
| C[C@@]12CNCC[C@]1(CSc1cccc3ccccc13)C2 | 107 |